## Enthalpies of isomers, computed (isolated molecules, 298.15 K)

### C11H16S (±2 kJ/mol)

isomer: ΔH relative to the lowest isomer listed (kJ/mol)
- CC(C)CSCc1ccccc1: 0
- CC(C)c1ccc(C2CCC2)s1: 84
- CC(C)(C)c1ccc(C2CC2)s1: 86
- CC(C)(C)c1cscc1C1CC1: 97
- C#C[C@@H]1C[C@H]2CCCCC[C@@H]2S1: 167
- C#CC[C@@H](C=C)C[C@H](C=C)SC: 298

### C15H12N4O2 (±4 kJ/mol)

- NC(=O)c1cnc2ccncc2c1COc1ccccn1: 0
- O=C(OCNc1ccc2ccncc2c1)c1ccncn1: 29
- NNc1nccc(OC(=O)c2ccc3ccccc3c2)n1: 36
- C(=N\c1cnc2ncccc2c1)/N1COc2cocc2C1: 200
- C=Cc1cccc2ncc3nc(/C=N\O)nc(OC)c3c12: 239
- O=[N+]([O-])Cc1ccccc1Nc1cc2ccccc2nn1: 350

### C7H12O2 (±1.7 kJ/mol)

- CCC/C=C/CC(=O)O: 0
- CCC/C=C\OC(C)=O: 30
- CC/C=C/CC(=O)OC: 43
- CC/C=C/[C@@H](C=O)CO: 101
- COC/C=C/C[C@@H]1CO1: 249